Conformers of C[C@H](CC(N)=O)c1ccc(C(=O)F)c(B(O)O)c1S(N)(=O)=O, computed (gas phase, atoms numbered as in the SMILES, hydrogens last, from a machine-learned potential, ±0.1 kcal/mol):

| conformer | shape | energy above the lowest (kcal/mol) |
| --- | --- | --- |
| 1 | C1-C2-C3-C4 65°; C2-C3-C4-N5 76°; C3-C4-N5-H29 -179°; C1-C2-C7-C8 34°; C9-C10-C11-O12 -164°; hydrogen bond N5-H···O22 2.12 Å; hydrogen bond N20-H···O16 2.19 Å | 0.00 |
| 2 | C1-C2-C3-C4 79°; C2-C3-C4-N5 -125°; C3-C4-N5-H29 -1°; C1-C2-C7-C8 48°; C9-C10-C11-O12 3°; hydrogen bond N20-H···O6 1.98 Å | 0.08 |
| 3 | C1-C2-C3-C4 73°; C2-C3-C4-N5 -172°; C3-C4-N5-H29 -170°; C1-C2-C7-C8 38°; C9-C10-C11-O12 -172° | 1.32 |
| 4 | C1-C2-C3-C4 72°; C2-C3-C4-N5 -174°; C3-C4-N5-H29 -14°; C1-C2-C7-C8 37°; C9-C10-C11-O12 -169° | 1.37 |
| 5 | C1-C2-C3-C4 169°; C2-C3-C4-N5 113°; C3-C4-N5-H29 -172°; C1-C2-C7-C8 -110°; C9-C10-C11-O12 -165°; hydrogen bond N20-H···O17 2.13 Å | 3.89 |